Calculated electron affinities of radicals (isolated molecules, 298.15 K, ±2 kJ/mol)

radical: anion, electron affinity (kJ/mol)
CSc1cccc(C=C[CH]C#N)c1: CSc1cccc(C=C[CH-]C#N)c1, 201
CSc1cccc(C=C[CH]C(C)=O)c1: CSc1cccc(C=C[CH-]C(C)=O)c1, 207
[CH2]C(=O)CC=Cc1cccc(SC)c1: [CH2-]C(=O)CC=Cc1cccc(SC)c1, 228